Acidities (calculated, isolated molecules, 298.15 K, ±0.5 kcal/mol)

CS(=O)(=O)c1cccc2ccc(C3CC3)cc12:

ion formed                            atom  deprotonation enthalpy (kcal/mol)
[CH2-]S(=O)(=O)c1cccc2ccc(C3CC3)cc12  C     361.5

O=CC1NC(=O)C1CF:

ion formed          atom  deprotonation enthalpy (kcal/mol)
O=CC1[N-]C(=O)C1CF  N     344.6
O=CC1NC(=O)[C-]1CF  C     350.4
O=C[C-]1NC(=O)C1CF  C     352.5

O=[N+]([O-])c1cn[nH]c1:

ion formed              atom  deprotonation enthalpy (kcal/mol)
O=[N+]([O-])c1cn[n-]c1  N     330.9

CC(=O)OC1CCN(F)C(=O)C1:

ion formed                   atom  deprotonation enthalpy (kcal/mol)
CC(=O)OC1[CH-]C(=O)N(F)CC1   C     353.1
[CH2-]C(=O)OC1CCN(F)C(=O)C1  C     359.9

CN(C)CC(N)CC1CC1:

ion formed            atom  deprotonation enthalpy (kcal/mol)
CN(C)CC([NH-])CC1CC1  N     392.2

COC(=O)c1ccc2nc([N+](=O)[O-])[nH]c2c1:

ion formed                             atom  deprotonation enthalpy (kcal/mol)
COC(=O)c1ccc2nc([N+](=O)[O-])[n-]c2c1  N     318.9

ON=Cc1nnns1:

ion formed      atom  deprotonation enthalpy (kcal/mol)
[O-]N=Cc1nnns1  O     325.0